Proton affinities of CC(=O)Nc1cccc(C(N)=O)c1 (computed, gas phase, 298.15 K, machine-learned potential, ±0.02 eV)

ion formed: atom; proton affinity (eV)
- CC(=O)Nc1cccc(C(N)=[OH+])c1: O; 9.422
- CC(=[OH+])Nc1cccc(C(N)=O)c1: O; 9.254